Isomers (computed, gas phase, 298.15 K, machine-learned potential, ±0.4 kcal/mol)

C5H10N4S:

| isomer | enthalpy above the lowest of these (kcal/mol) |
| --- | --- |
| CC(C)c1nsnc1NN | 0.0 |
| CC(C)NNc1ncns1 | 0.8 |

C3H7BrOS:

| isomer | enthalpy above the lowest of these (kcal/mol) |
| --- | --- |
| O[C@H](CS)CBr | 0.0 |
| CS[C@H](Br)CO | 4.5 |
| OCCSCBr | 6.9 |
| CSCOCBr | 12.1 |
| C[C@H](Br)[S@@](C)=O | 15.1 |
| COC[C@H](S)Br | 15.7 |
| COCSCBr | 16.1 |
| C[S@](=O)CCBr | 17.0 |